Calculated geometry (isolated molecules, Å, at the energy minimum):

**COC(=O)c1cccc(C(=O)CC2CC2)c1, C13H14O3**

Rotational constants (GHz): 0.991, 0.247, 0.202

30
C13H14O3
O -2.324 -1.418 -1.790
C -0.751 0.144 -0.050
C 4.480 -0.452 0.554
H 1.918 -0.760 -0.266
C -0.551 2.167 1.240
C -2.539 1.767 -0.058
H -5.627 -0.204 -2.813
C -2.012 0.551 -0.484
O 1.930 1.257 2.106
C 4.216 -1.934 0.582
H -2.210 3.518 1.135
H 3.822 -2.390 -0.315
C -2.750 -0.358 -1.401
C 1.929 -0.757 0.828
H 4.889 -2.558 1.150
H 5.328 -0.075 1.103
C 3.321 -0.992 1.334
H 0.035 2.777 1.912
H 1.256 -1.564 1.135
H -4.878 -1.684 -2.151
H -3.516 2.074 -0.401
O -3.949 0.128 -1.750
H -4.149 -0.884 -3.552
H -0.377 -0.805 -0.403
H 3.425 -0.973 2.408
C 1.338 0.550 1.317
H 4.260 0.079 -0.361
C -0.016 0.948 0.814
C -1.803 2.574 0.804
C -4.695 -0.725 -2.626

**COC(=O)c1cccc(C(=O)CC=O)c1, C11H10O4**

Rotational constants (GHz): 0.820, 0.435, 0.293

25
C11H10O4
H -3.337 0.034 -0.907
C -1.938 -0.826 1.152
O -0.979 -1.153 2.026
H -1.914 -2.811 2.853
C -1.440 -1.885 3.168
H -0.106 1.790 -3.138
H 0.627 -0.080 0.649
C 1.847 1.261 -1.438
H 3.820 -0.719 -1.178
O -3.103 -1.103 1.302
C 3.268 -0.408 -0.276
H 3.662 1.672 -0.454
H -0.554 -2.087 3.758
C -2.293 0.284 -1.026
C -0.048 0.229 -0.135
H -2.154 -1.292 3.731
C -1.833 0.961 -2.150
C 0.410 0.912 -1.261
C 2.800 1.030 -0.274
C -1.401 -0.088 -0.023
H -2.526 1.246 -2.929
O 2.270 1.690 -2.492
C -0.487 1.269 -2.271
H 2.349 1.257 0.688
O 3.059 -1.181 0.624